Reaction enthalpies from bond strengths, calculated (isolated molecules, 298.15 K, bond dissociation enthalpies in kcal/mol, machine-learned potential, ±0.5 kcal/mol)

CC(=O)NC1CC(N)OC1=O + Cl → NC1CC(Cl)C(=O)O1 + CC(N)=O; broken C-N in CC(=O)NC1CC(N)OC1=O 91.9, Cl-H in Cl 103.0; formed C-Cl in NC1CC(Cl)C(=O)O1 76.1, N-H in CC(N)=O 111.6; ΔH 194.9 - 187.7 = 7.2 kcal/mol

CCCOC(=O)C(O)O + BrBr → CC(Br)COC(=O)C(O)O + Br; broken C-H in CCCOC(=O)C(O)O 99.2, Br-Br in BrBr 46.0; formed C-Br in CC(Br)COC(=O)C(O)O 71.2, H-Br in Br 87.2; ΔH 145.2 - 158.4 = -13.2 kcal/mol

COC(=O)c1nc(-c2ccccc2)cs1 + ClCl → Cl + O=C(OCCl)c1nc(-c2ccccc2)cs1; broken H-C in COC(=O)c1nc(-c2ccccc2)cs1 99.4, Cl-Cl in ClCl 57.8; formed H-Cl in Cl 103.0, C-Cl in O=C(OCCl)c1nc(-c2ccccc2)cs1 81.8; ΔH 157.2 - 184.8 = -27.6 kcal/mol